## Conformers (calculated, isolated molecules, atoms numbered as in the SMILES, hydrogens last, ±0.1 kcal/mol)

### NC(=O)N1CC[C@@H](O)C1

conformer: shape, relative energy (kcal/mol)
1: H10-N1-C2-O3 -155°; N1-C2-N4-C5 14°; C6-C7-O8-H17 166°, 0.00
2: H10-N1-C2-O3 -152°; N1-C2-N4-C5 174°; C6-C7-O8-H17 -61°, 0.76
3: H10-N1-C2-O3 -16°; N1-C2-N4-C5 8°; C6-C7-O8-H17 79°, 0.97
4: H10-N1-C2-O3 -16°; N1-C2-N4-C5 176°; C6-C7-O8-H17 -73°, 1.24
5: H10-N1-C2-O3 -152°; N1-C2-N4-C5 175°; C6-C7-O8-H17 52°, 1.56

### CC(=O)Oc1nc(C=O)c[nH]1

1: C1-C2-O4-C5 -180°; C2-O4-C5-N6 -179°; N6-C7-C8-O9 179°; hydrogen bond N11-H···O3 2.02 Å, 0.00
2: C1-C2-O4-C5 -180°; C2-O4-C5-N6 179°; N6-C7-C8-O9 0°; hydrogen bond N11-H···O3 2.02 Å, 2.49
3: C1-C2-O4-C5 -1°; C2-O4-C5-N6 1°; N6-C7-C8-O9 180°, 5.59

### C[S@@](=O)CO/C=C\c1ccncc1

1: C1-S2-C4-O5 -47°; S2-C4-O5-C6 -73°; C4-O5-C6-C7 171°; C6-C7-C8-C9 -171°, 0.00
2: C1-S2-C4-O5 62°; S2-C4-O5-C6 76°; C4-O5-C6-C7 -163°; C6-C7-C8-C9 170°, 0.77
3: C1-S2-C4-O5 176°; S2-C4-O5-C6 78°; C4-O5-C6-C7 180°; C6-C7-C8-C9 0°, 1.29
4: C1-S2-C4-O5 -56°; S2-C4-O5-C6 -168°; C4-O5-C6-C7 158°; C6-C7-C8-C9 -15°, 3.10

### CCS(=O)(=O)NCC#N

1: C1-C2-S3-O4 -51°; C2-S3-N6-C7 71°; S3-N6-C7-C8 -83°, 0.00
2: C1-C2-S3-O4 -179°; C2-S3-N6-C7 -97°; S3-N6-C7-C8 81°, 0.69
3: C1-C2-S3-O4 62°; C2-S3-N6-C7 -99°; S3-N6-C7-C8 79°, 1.02
4: C1-C2-S3-O4 -51°; C2-S3-N6-C7 -105°; S3-N6-C7-C8 121°, 1.11
5: C1-C2-S3-O4 176°; C2-S3-N6-C7 -113°; S3-N6-C7-C8 -83°, 2.03